Conformers (computed, gas phase, atoms numbered as in the SMILES, hydrogens last, machine-learned potential, ±0.004 eV)

O[C@@H]1C[C@@H]1/C=C\[C@H]1CO1:

conformer	shape	energy above the lowest (eV)
1	H10-O1-C2-C3 144°; C3-C4-C5-C6 150°; C5-C6-C7-C8 149°	0.000
2	H10-O1-C2-C3 -74°; C3-C4-C5-C6 141°; C5-C6-C7-C8 152°	0.025
3	H10-O1-C2-C3 145°; C3-C4-C5-C6 148°; C5-C6-C7-C8 -86°	0.045
4	H10-O1-C2-C3 40°; C3-C4-C5-C6 48°; C5-C6-C7-C8 156°	0.107
5	H10-O1-C2-C3 130°; C3-C4-C5-C6 -20°; C5-C6-C7-C8 134°	0.128

O[C@@H]1C[C@@H]1/C=C/Cc1ccccc1:

conformer	shape	energy above the lowest (eV)
1	H14-O1-C2-C3 139°; C3-C4-C5-C6 147°; C5-C6-C7-C8 -3°; C6-C7-C8-C9 89°	0.000
2	H14-O1-C2-C3 143°; C3-C4-C5-C6 149°; C5-C6-C7-C8 -119°; C6-C7-C8-C9 -102°	0.004
3	H14-O1-C2-C3 144°; C3-C4-C5-C6 151°; C5-C6-C7-C8 -117°; C6-C7-C8-C9 -100°	0.005
4	H14-O1-C2-C3 144°; C3-C4-C5-C6 146°; C5-C6-C7-C8 -123°; C6-C7-C8-C9 42°	0.007
5	H14-O1-C2-C3 141°; C3-C4-C5-C6 153°; C5-C6-C7-C8 -116°; C6-C7-C8-C9 -93°	0.007

O[C@@H]1C[C@@H]1/C=C\Cc1ccccc1:

conformer	shape	energy above the lowest (eV)
1	H14-O1-C2-C3 142°; C3-C4-C5-C6 -167°; C5-C6-C7-C8 67°; C6-C7-C8-C9 53°	0.000
2	H14-O1-C2-C3 134°; C3-C4-C5-C6 -170°; C5-C6-C7-C8 95°; C6-C7-C8-C9 83°	0.021
3	H14-O1-C2-C3 -72°; C3-C4-C5-C6 140°; C5-C6-C7-C8 105°; C6-C7-C8-C9 137°	0.053

O[C@@H]1C[C@H]1/C=C/Cc1ccccc1:

conformer	shape	energy above the lowest (eV)
1	H14-O1-C2-C3 -73°; C3-C4-C5-C6 -145°; C5-C6-C7-C8 -1°; C6-C7-C8-C9 -86°	0.000
2	H14-O1-C2-C3 -74°; C3-C4-C5-C6 -18°; C5-C6-C7-C8 121°; C6-C7-C8-C9 128°	0.029
3	H14-O1-C2-C3 -74°; C3-C4-C5-C6 -18°; C5-C6-C7-C8 0°; C6-C7-C8-C9 88°	0.032
4	H14-O1-C2-C3 -75°; C3-C4-C5-C6 -20°; C5-C6-C7-C8 -1°; C6-C7-C8-C9 93°	0.032
5	H14-O1-C2-C3 146°; C3-C4-C5-C6 91°; C5-C6-C7-C8 117°; C6-C7-C8-C9 -70°	0.054

O[C@@H]1C[C@H]1/C=C\Cc1ccccc1:

conformer	shape	energy above the lowest (eV)
1	H14-O1-C2-C3 144°; C3-C4-C5-C6 -178°; C5-C6-C7-C8 -53°; C6-C7-C8-C9 137°	0.000
2	H14-O1-C2-C3 148°; C3-C4-C5-C6 -142°; C5-C6-C7-C8 108°; C6-C7-C8-C9 131°	0.058
3	H14-O1-C2-C3 146°; C3-C4-C5-C6 120°; C5-C6-C7-C8 41°; C6-C7-C8-C9 40°	0.064
4	H14-O1-C2-C3 -74°; C3-C4-C5-C6 125°; C5-C6-C7-C8 126°; C6-C7-C8-C9 -80°	0.123

O[C@@H]1C[C@@H]1/C=C/Oc1ccccc1:

conformer	shape	energy above the lowest (eV)
1	H14-O1-C2-C3 144°; C3-C4-C5-C6 148°; C5-C6-O7-C8 146°; C6-O7-C8-C9 157°	0.000
2	H14-O1-C2-C3 143°; C3-C4-C5-C6 145°; C5-C6-O7-C8 143°; C6-O7-C8-C9 157°	0.001
3	H14-O1-C2-C3 139°; C3-C4-C5-C6 148°; C5-C6-O7-C8 -2°; C6-O7-C8-C9 -89°	0.036
4	H14-O1-C2-C3 140°; C3-C4-C5-C6 146°; C5-C6-O7-C8 2°; C6-O7-C8-C9 82°	0.036